# Enthalpies of isomers of C5H7F2N5O2, computed (gas phase, 298.15 K, machine-learned potential, ±0.03 eV)

| isomer | relative enthalpy (eV) |
| --- | --- |
| O=C(O)CN(CC(F)F)c1nn[nH]n1 | 0.000 |
| C[C@@H](O/C=N/OC(F)F)n1ncnn1 | 2.285 |
| NC/C(Cc1nnno1)=N\OC(F)F | 2.678 |